Calculated positions (Å), a relaxed molecule. Atoms in the order of the SMILES, hydrogens last

atom x y z
C1 1.978 -1.606 1.597
O2 1.461 -1.231 0.317
C3 0.140 -0.960 0.315
O4 -0.548 -1.014 1.302
C5 -0.310 -0.581 -1.042
C6 -1.801 -0.535 -1.295
C7 -1.062 0.739 -1.217
O8 -1.304 1.549 -0.130
C9 -0.177 2.336 0.203
H10 1.841 -0.800 2.313
H11 3.033 -1.802 1.438
H12 1.472 -2.495 1.964
H13 0.356 -0.864 -1.841
H14 -2.163 -0.876 -2.252
H15 -2.404 -0.770 -0.430
H16 -0.835 1.268 -2.138
H17 0.667 1.709 0.499
H18 0.127 2.962 -0.641
H19 -0.468 2.968 1.036

Bonds of each atom but hydrogen, with their lengths:
C1: O2 1.430, H10 1.087, H11 1.085, H12 1.087
O2: C1 1.430, C3 1.349
C3: O2 1.349, O4 1.204, C5 1.479
O4: C3 1.204
C5: C3 1.479, C6 1.513, C7 1.529, H13 1.078
C6: C5 1.513, C7 1.475, H14 1.079, H15 1.080
C7: C5 1.529, C6 1.475, O8 1.377, H16 1.086
O8: C7 1.377, C9 1.414
C9: O8 1.414, H17 1.092, H18 1.094, H19 1.085

Double bond: C3=O4

SMILES: COC(=O)[C@H]1C[C@H]1OC